**Conformers, calculated (gas phase, atoms numbered as in the SMILES, hydrogens last, ±0.1 kcal/mol)**

**NC[C@@H]1CC[C@H](Br)C1**

conformer: shape | energy above the lowest (kcal/mol)
- 1: H9-N1-C2-C3 66°; N1-C2-C3-C4 -63° | 0.00
- 2: H9-N1-C2-C3 -60°; N1-C2-C3-C4 -174° | 0.38
- 3: H9-N1-C2-C3 54°; N1-C2-C3-C4 60° | 0.49
- 4: H9-N1-C2-C3 57°; N1-C2-C3-C4 53° | 1.04
- 5: H9-N1-C2-C3 78°; N1-C2-C3-C4 58° | 1.91

**NC[C@@H]1CC[C@@H](C(F)F)C1**

- 1: H11-N1-C2-C3 -67°; N1-C2-C3-C4 -177°; C5-C6-C7-F8 -60° | 0.00
- 2: H11-N1-C2-C3 177°; N1-C2-C3-C4 -60°; C5-C6-C7-F8 -179° | 0.20
- 3: H11-N1-C2-C3 59°; N1-C2-C3-C4 -61°; C5-C6-C7-F8 -179° | 0.26
- 4: H11-N1-C2-C3 174°; N1-C2-C3-C4 -66°; C5-C6-C7-F8 178° | 0.31
- 5: H11-N1-C2-C3 59°; N1-C2-C3-C4 -179°; C5-C6-C7-F8 59° | 0.47

**NC[C@@H]1CC[C@H](C(F)F)C1**

- 1: H11-N1-C2-C3 176°; N1-C2-C3-C4 -178°; C5-C6-C7-F8 -176° | 0.00
- 2: H11-N1-C2-C3 -74°; N1-C2-C3-C4 56°; C5-C6-C7-F8 63° | 0.27
- 3: H11-N1-C2-C3 -174°; N1-C2-C3-C4 -64°; C5-C6-C7-F8 180° | 0.30
- 4: H11-N1-C2-C3 58°; N1-C2-C3-C4 -179°; C5-C6-C7-F8 62° | 0.51
- 5: H11-N1-C2-C3 -60°; N1-C2-C3-C4 -62°; C5-C6-C7-F8 180° | 0.56